Relaxed molecules: calculated positions (Å); atoms in no particular order

atom x y z
O1 -1.740 1.881 -0.325
O2 2.623 0.344 1.562
C3 -2.125 0.231 -1.976
C4 1.413 -0.371 1.590
O5 1.536 -1.625 0.979
H6 -0.204 -1.044 -0.535
H7 2.817 0.546 0.642
C8 -0.379 -0.057 -0.131
H9 -2.788 0.982 -2.390
C10 -1.421 0.794 -0.757
Cl11 -0.941 -0.229 -3.225
H12 1.187 -0.477 2.653
C13 0.325 0.396 0.906
H14 2.235 -2.098 1.435
H15 0.140 1.394 1.284
H16 -2.680 -0.666 -1.711

Bonds of each atom but hydrogen, with their lengths:
O1: C10 1.212
O2: C4 1.406, H7 0.962
C3: H9 1.084, C10 1.516, Cl11 1.781, H16 1.088
C4: O2 1.406, O5 1.400, H12 1.092, C13 1.497
O5: C4 1.400, H14 0.959
C8: H6 1.081, C10 1.484, C13 1.333
C10: O1 1.212, C3 1.516, C8 1.484
Cl11: C3 1.781
C13: C4 1.497, C8 1.333, H15 1.083

Double bonds: O1=C10, C8=C13

SMILES: O=C(/C=C/C(O)O)CCl

Atoms in the order of the SMILES: O1, C10, C8, C13, C4, O5, O2, C3, Cl11

---

atom x y z
H1 2.679 -2.265 1.150
C2 -1.267 1.295 -0.484
C3 2.175 -1.376 0.818
C4 1.315 -1.229 -0.319
O5 -1.786 2.359 -0.731
H6 -0.292 0.229 -2.044
C7 -1.888 0.335 0.505
H8 0.481 1.750 -1.590
H9 -3.486 -0.509 -1.017
H10 -2.686 0.835 1.044
H11 1.017 -1.986 -1.022
H12 -1.141 -0.036 1.206
C13 2.235 -0.155 1.400
O14 1.478 0.743 0.711
C15 0.925 0.070 -0.341
C16 0.005 0.852 -1.199
H17 2.751 0.229 2.260
S18 -2.514 -1.141 -0.348

Bonds of each atom but hydrogen, with their lengths:
C2: O5 1.209, C7 1.512, C16 1.525
C3: H1 1.075, C4 1.433, C13 1.354
C4: C3 1.433, H11 1.075, C15 1.356
O5: C2 1.209
C7: C2 1.512, H10 1.085, H12 1.090, S18 1.816
C13: C3 1.354, O14 1.362, H17 1.074
O14: C13 1.362, C15 1.366
C15: C4 1.356, O14 1.366, C16 1.481
C16: C2 1.525, H6 1.091, H8 1.089, C15 1.481
S18: C7 1.816, H9 1.339

Double bond: C2=O5
Aromatic bonds: C3:C4, C3:C13, C4:C15, C13:O14, O14:C15

SMILES: O=C(CS)Cc1ccco1

Atoms in the order of the SMILES: O5, C2, C7, S18, C16, C15, C4, C3, C13, O14

---

atom x y z
Cl1 -0.460 -0.933 -2.917
C2 -2.454 1.403 1.326
H3 0.219 2.254 -0.573
C4 1.949 -0.928 0.374
H5 1.364 -0.579 1.218
H6 0.508 -2.220 -0.536
C7 -2.557 0.062 0.964
C8 -1.456 2.192 0.771
H9 1.018 0.495 -1.804
H10 3.791 -0.543 1.322
H11 3.889 -1.240 -0.387
C12 0.357 -0.290 -1.443
C13 1.185 -1.412 -0.820
H14 -1.373 3.235 1.043
H15 -3.337 -0.554 1.390
H16 -1.759 -1.523 -0.238
C17 -0.560 1.641 -0.141
C18 3.279 -0.900 0.440
C19 -0.655 0.301 -0.503
C20 -1.664 -0.485 0.054
H21 -3.153 1.830 2.032
H22 1.869 -1.804 -1.572

Bonds of each atom but hydrogen, with their lengths:
Cl1: C12 1.804
C2: C7 1.393, C8 1.388, H21 1.081
C4: H5 1.085, C13 1.498, C18 1.332
C7: C2 1.393, H15 1.081, C20 1.387
C8: C2 1.388, H14 1.081, C17 1.392
C12: Cl1 1.804, H9 1.088, C13 1.527, C19 1.502
C13: C4 1.498, H6 1.092, C12 1.527, H22 1.090
C17: H3 1.081, C8 1.392, C19 1.391
C18: C4 1.332, H10 1.081, H11 1.082
C19: C12 1.502, C17 1.391, C20 1.395
C20: C7 1.387, H16 1.082, C19 1.395

Double bond: C4=C18
Aromatic bonds: C2:C7, C2:C8, C7:C20, C8:C17, C17:C19, C19:C20

SMILES: C=CC[C@@H](Cl)c1ccccc1

Atoms in the order of the SMILES: C18, C4, C13, C12, Cl1, C19, C17, C8, C2, C7, C20